Bond dissociation enthalpies (calculated, isolated molecules, 298.15 K, ±2 kJ/mol)

**FC(F)(F)c1cnco1**

bond	radicals formed	bond dissociation enthalpy (kJ/mol)
C-F	fluorine atom, [F] + F[C](F)c1cnco1	498.3
C-C	F[C](F)F + [c]1cnco1	483.2
C-H	FC(F)(F)c1[c]nco1 + hydrogen atom, [H]	503.5
C-H	FC(F)(F)c1cn[c]o1 + hydrogen atom, [H]	502.0

**FC(F)c1cnco1**

bond	radicals formed	bond dissociation enthalpy (kJ/mol)
C-F	fluorine atom, [F] + F[CH]c1cnco1	439.7
C-C	F[CH]F + [c]1cnco1	466.7
C-H	F[C](F)c1cnco1 + hydrogen atom, [H]	394.3
C-H	FC(F)c1[c]nco1 + hydrogen atom, [H]	496.0
C-H	FC(F)c1cn[c]o1 + hydrogen atom, [H]	497.1